Reaction enthalpies from bond strengths, computed (isolated molecules, 298.15 K, bond dissociation enthalpies in kcal/mol, machine-learned potential, ±0.5 kcal/mol):

CC(=O)c1ccc(F)nc1 + hydrogen peroxide, OO → O=C(O)c1ccc(F)nc1 + methanol, CO
Broken: C-C in CC(=O)c1ccc(F)nc1 85.9, O-O in hydrogen peroxide, OO 50.1
Formed: C-O in O=C(O)c1ccc(F)nc1 110.0, C-O in methanol, CO 91.8
ΔH = 136.0 - 201.8 = -65.8 kcal/mol

C#CC=COCc1ccc(C#N)cc1 + hydrogen chloride, Cl → C#CC=COCCl + benzonitrile, N#Cc1ccccc1
Broken: C-C in C#CC=COCc1ccc(C#N)cc1 101.0, Cl-H in hydrogen chloride, Cl 103.0
Formed: C-Cl in C#CC=COCCl 82.4, C-H in benzonitrile, N#Cc1ccccc1 113.2
ΔH = 204.0 - 195.6 = 8.4 kcal/mol

COCC#CCC(=O)O + methane, C → methanol, CO + COCC#CCC=O
Broken: O-C in COCC#CCC(=O)O 109.1, C-H in methane, C 104.7
Formed: O-C in methanol, CO 91.8, C-H in COCC#CCC=O 89.7
ΔH = 213.8 - 181.5 = 32.3 kcal/mol